Enthalpies of homolysis, computed (gas phase, 298.15 K, ±2 kJ/mol)

**CC(=O)OCOCCN**

| bond | radicals formed | enthalpy of homolysis (kJ/mol) |
| --- | --- | --- |
| C-C | [CH2]OCOC(C)=O + [CH2]N | 345 |
| C-O | CC(=O)OC[O] + [CH2]CN | 363 |
| C-N | [CH2]COCOC(C)=O + amino radical ([NH2]) | 369 |
| C-O | [CH2]OC(C)=O + NCC[O] | 376 |
| C-O | CC([O])=O + [CH2]OCCN | 377 |
| C-H | CC(=O)OCOC[CH]N + hydrogen atom ([H]) | 386 |
| C-C | methyl radical ([CH3]) + NCCOCO[C]=O | 392 |
| C-O | acetyl radical (C[C]=O) + NCCOC[O] | 407 |
| C-H | CC(=O)OCO[CH]CN + hydrogen atom ([H]) | 413 |
| C-H | CC(=O)O[CH]OCCN + hydrogen atom ([H]) | 415 |
| C-H | [CH2]C(=O)OCOCCN + hydrogen atom ([H]) | 418 |
| N-H | CC(=O)OCOCC[NH] + hydrogen atom ([H]) | 425 |

**CC(=O)OCOCCO**

| bond | radicals formed | enthalpy of homolysis (kJ/mol) |
| --- | --- | --- |
| C-C | [CH2]OCOC(C)=O + [CH2]O | 363 |
| C-O | CC(=O)OC[O] + [CH2]CO | 363 |
| C-O | [CH2]OC(C)=O + [O]CCO | 376 |
| C-O | CC([O])=O + [CH2]OCCO | 377 |
| C-C | methyl radical ([CH3]) + O=[C]OCOCCO | 396 |
| C-H | CC(=O)OCOC[CH]O + hydrogen atom ([H]) | 403 |
| C-O | [CH2]COCOC(C)=O + hydroxyl radical ([OH]) | 405 |
| C-O | acetyl radical (C[C]=O) + [O]COCCO | 407 |
| C-H | CC(=O)OCO[CH]CO + hydrogen atom ([H]) | 407 |
| C-H | CC(=O)O[CH]OCCO + hydrogen atom ([H]) | 414 |
| C-H | [CH2]C(=O)OCOCCO + hydrogen atom ([H]) | 417 |
| O-H | CC(=O)OCOCC[O] + hydrogen atom ([H]) | 454 |

**CC(=O)OCOCN**

| bond | radicals formed | enthalpy of homolysis (kJ/mol) |
| --- | --- | --- |
| C-O | CC(=O)OC[O] + [CH2]N | 345 |
| C-O | [CH2]OC(C)=O + NC[O] | 368 |
| C-O | CC([O])=O + [CH2]OCN | 370 |
| C-N | [CH2]OCOC(C)=O + amino radical ([NH2]) | 371 |
| C-C | methyl radical ([CH3]) + NCOCO[C]=O | 388 |
| C-H | CC(=O)OCO[CH]N + hydrogen atom ([H]) | 398 |
| C-O | acetyl radical (C[C]=O) + NCOC[O] | 403 |
| C-H | CC(=O)O[CH]OCN + hydrogen atom ([H]) | 408 |
| C-H | [CH2]C(=O)OCOCN + hydrogen atom ([H]) | 412 |
| N-H | CC(=O)OCOC[NH] + hydrogen atom ([H]) | 429 |

**CC(=O)OCOCS**

| bond | radicals formed | enthalpy of homolysis (kJ/mol) |
| --- | --- | --- |
| C-S | [CH2]OCOC(C)=O + sulfanyl radical ([SH]) | 311 |
| C-O | CC(=O)OC[O] + [CH2]S | 334 |
| S-H | CC(=O)OCOC[S] + hydrogen atom ([H]) | 368 |
| C-O | [CH2]OC(C)=O + [O]CS | 375 |
| C-O | CC([O])=O + [CH2]OCS | 380 |
| C-C | methyl radical ([CH3]) + O=[C]OCOCS | 397 |
| C-H | CC(=O)OCO[CH]S + hydrogen atom ([H]) | 397 |
| C-O | acetyl radical (C[C]=O) + [O]COCS | 406 |
| C-H | [CH2]C(=O)OCOCS + hydrogen atom ([H]) | 419 |
| C-H | CC(=O)O[CH]OCS + hydrogen atom ([H]) | 425 |